Bond dissociation enthalpy by substituent (calculated, gas phase, 298.15 K, machine-learned potential, ±3 kJ/mol)

substituent: molecule | product | bond dissociation enthalpy (kJ/mol)
trifluoromethyl: FC(F)(F)CCc1cccc(Cl)c1 | FC(F)(F)C[CH]c1cccc(Cl)c1 + [H] | 373
amino: NCCc1cccc(Cl)c1 | NC[CH]c1cccc(Cl)c1 + [H] | 374
dimethylamino: CN(C)CCc1cccc(Cl)c1 | CN(C)C[CH]c1cccc(Cl)c1 + [H] | 367
formyl: O=CCCc1cccc(Cl)c1 | O=CC[CH]c1cccc(Cl)c1 + [H] | 369
aminomethyl: NCCCc1cccc(Cl)c1 | NCC[CH]c1cccc(Cl)c1 + [H] | 369
nitro: O=[N+]([O-])CCc1cccc(Cl)c1 | O=[N+]([O-])C[CH]c1cccc(Cl)c1 + [H] | 375
isopropyl: CC(C)CCc1cccc(Cl)c1 | CC(C)C[CH]c1cccc(Cl)c1 + [H] | 366
acetamido: CC(=O)NCCc1cccc(Cl)c1 | CC(=O)NC[CH]c1cccc(Cl)c1 + [H] | 374
carboxy: O=C(O)CCc1cccc(Cl)c1 | O=C(O)C[CH]c1cccc(Cl)c1 + [H] | 370
carbamoyl: NC(=O)CCc1cccc(Cl)c1 | NC(=O)C[CH]c1cccc(Cl)c1 + [H] | 371
methylthio: CSCCc1cccc(Cl)c1 | CSC[CH]c1cccc(Cl)c1 + [H] | 364
chloro: ClCCc1cccc(Cl)c1 | ClC[CH]c1cccc(Cl)c1 + [H] | 370
bromo: Clc1cccc(CCBr)c1 | Clc1cccc([CH]CBr)c1 + [H] | 364
acetyl: CC(=O)CCc1cccc(Cl)c1 | CC(=O)C[CH]c1cccc(Cl)c1 + [H] | 370
tert-butyl: CC(C)(C)CCc1cccc(Cl)c1 | CC(C)(C)C[CH]c1cccc(Cl)c1 + [H] | 364
methoxy: COCCc1cccc(Cl)c1 | COC[CH]c1cccc(Cl)c1 + [H] | 375
methyl: CCCc1cccc(Cl)c1 | CC[CH]c1cccc(Cl)c1 + [H] | 370
cyclopropyl: Clc1cccc(CCC2CC2)c1 | Clc1cccc([CH]CC2CC2)c1 + [H] | 371
acetoxy: CC(=O)OCCc1cccc(Cl)c1 | CC(=O)OC[CH]c1cccc(Cl)c1 + [H] | 373
methylsulfonyl: CS(=O)(=O)CCc1cccc(Cl)c1 | CS(=O)(=O)C[CH]c1cccc(Cl)c1 + [H] | 368

isopropyl: CC(=O)Nc1cccc(NC(=O)CC(C)C)c1 | CC(=O)Nc1cccc(NC(=O)[CH]C(C)C)c1 + [H] | 393
methylthio: CSCC(=O)Nc1cccc(NC(C)=O)c1 | CS[CH]C(=O)Nc1cccc(NC(C)=O)c1 + [H] | 383
fluoro: CC(=O)Nc1cccc(NC(=O)CF)c1 | CC(=O)Nc1cccc(NC(=O)[CH]F)c1 + [H] | 398
cyclopropyl: CC(=O)Nc1cccc(NC(=O)CC2CC2)c1 | CC(=O)Nc1cccc(NC(=O)[CH]C2CC2)c1 + [H] | 390
carboxy: CC(=O)Nc1cccc(NC(=O)CC(=O)O)c1 | CC(=O)Nc1cccc(NC(=O)[CH]C(=O)O)c1 + [H] | 386
bromo: CC(=O)Nc1cccc(NC(=O)CBr)c1 | CC(=O)Nc1cccc(NC(=O)[CH]Br)c1 + [H] | 393
cyano: CC(=O)Nc1cccc(NC(=O)CC#N)c1 | CC(=O)Nc1cccc(NC(=O)[CH]C#N)c1 + [H] | 381
nitro: CC(=O)Nc1cccc(NC(=O)C[N+](=O)[O-])c1 | CC(=O)Nc1cccc(NC(=O)[CH][N+](=O)[O-])c1 + [H] | 398
vinyl: C=CCC(=O)Nc1cccc(NC(C)=O)c1 | C=C[CH]C(=O)Nc1cccc(NC(C)=O)c1 + [H] | 344
acetamido: CC(=O)NCC(=O)Nc1cccc(NC(C)=O)c1 | CC(=O)N[CH]C(=O)Nc1cccc(NC(C)=O)c1 + [H] | 357
amino: CC(=O)Nc1cccc(NC(=O)CN)c1 | CC(=O)Nc1cccc(NC(=O)[CH]N)c1 + [H] | 358
acetoxy: CC(=O)Nc1cccc(NC(=O)COC(C)=O)c1 | CC(=O)Nc1cccc(NC(=O)[CH]OC(C)=O)c1 + [H] | 386
methoxycarbonyl: COC(=O)CC(=O)Nc1cccc(NC(C)=O)c1 | COC(=O)[CH]C(=O)Nc1cccc(NC(C)=O)c1 + [H] | 379
ethynyl: C#CCC(=O)Nc1cccc(NC(C)=O)c1 | C#C[CH]C(=O)Nc1cccc(NC(C)=O)c1 + [H] | 361
chloro: CC(=O)Nc1cccc(NC(=O)CCl)c1 | CC(=O)Nc1cccc(NC(=O)[CH]Cl)c1 + [H] | 388
methylsulfonyl: CC(=O)Nc1cccc(NC(=O)CS(C)(=O)=O)c1 | CC(=O)Nc1cccc(NC(=O)[CH]S(C)(=O)=O)c1 + [H] | 415
hydroxymethyl: CC(=O)Nc1cccc(NC(=O)CCO)c1 | CC(=O)Nc1cccc(NC(=O)[CH]CO)c1 + [H] | 400
trifluoromethyl: CC(=O)Nc1cccc(NC(=O)CC(F)(F)F)c1 | CC(=O)Nc1cccc(NC(=O)[CH]C(F)(F)F)c1 + [H] | 417
H: CC(=O)Nc1cccc(NC(C)=O)c1 | [CH2]C(=O)Nc1cccc(NC(C)=O)c1 + [H] | 409
dimethylamino: CC(=O)Nc1cccc(NC(=O)CN(C)C)c1 | CC(=O)Nc1cccc(NC(=O)[CH]N(C)C)c1 + [H] | 362